**Reaction enthalpies from bond strengths, computed (gas phase, 298.15 K, bond dissociation enthalpies in kJ/mol, ±2 kJ/mol)**

Cc1cccnc1N + ammonia, N -> hydrazine, NN + 3-methylpyridine, Cc1cccnc1: ΔH 168 kJ/mol
  broken: N-C in Cc1cccnc1N 439, N-H in ammonia, N 449
  formed: N-N in hydrazine, NN 274, C-H in 3-methylpyridine, Cc1cccnc1 446

COCOC(=O)OCOC(F)(F)F + hydrogen peroxide, OO -> OOCOC(F)(F)F + COCOC(=O)O: ΔH -27 kJ/mol
  broken: O-C in COCOC(=O)OCOC(F)(F)F 411, O-O in hydrogen peroxide, OO 210
  formed: O-O in OOCOC(F)(F)F 184, C-O in COCOC(=O)O 464